**Computed heats of reaction (gas phase, 298.15 K, from a machine-learned potential, ±0.02 eV)**

| reaction | type | ΔH (eV) |
| --- | --- | --- |
| C#CCC(Cl)CO + [H][H] (hydrogen) = C=CCC(Cl)CO | hydrogenation of the C#C bond to C=C | -1.749 |
| C#CCC(Cl)CO + ClCl (chlorine) = C#CCC(Cl)C(O)Cl + Cl (hydrogen chloride) | chlorination of a saturated carbon | -1.394 |
| C=C(C)C(Cl)CO + Br (hydrogen bromide) = CC(C)(Br)C(Cl)CO | addition of hydrogen bromide to the C=C bond | -0.752 |
| C=C(C)C(Cl)CO + Cl (hydrogen chloride) = CC(CCl)C(Cl)CO | addition of hydrogen chloride to the C=C bond | -0.568 |
| C=CCC(Cl)CO + O (water) = OCCCC(Cl)CO | addition of water to the C=C bond | -0.401 |
| C=CCC(Cl)CO + C (methane) = C=CC (propene) + CC(Cl)CO | exchange of groups with methane | 0.080 |